Calculated enthalpies of isomers of C11H12FNO (isolated molecules, 298.15 K, ±0.01 eV)

isomer,enthalpy above the lowest of these (eV)
C=C(F)CO/C=C/c1ccc(N)cc1,0.023
C=C(F)CO/C=C\c1ccc(N)cc1,0.000